Geometry (computed, isolated molecules, Å, at the energy minimum)

23
C7H12N2O2
O 1.8296 0.4918 -0.3761
C 0.6769 0.8255 -0.2811
O -0.3817 0.0610 -0.5495
H 1.9211 3.2880 -0.0724
H -1.4988 3.9795 -2.5804
H 0.6894 -3.1172 1.6400
H 0.6197 -1.3489 1.6853
C 0.7500 -2.2189 1.0283
N -0.2616 -2.2862 -0.0121
C -0.1183 -1.3106 -1.0199
H -0.8679 -1.4584 -1.7910
H 0.8868 -1.3269 -1.4287
C -0.4743 2.9006 -0.8721
N 1.3221 3.0349 0.7032
C -1.0143 3.4714 -1.7843
H 1.7375 -2.1614 0.5775
H -1.6801 -3.2504 1.1655
C 0.2346 2.2130 0.2091
C -1.6039 -2.3642 0.5382
H -1.8630 -1.4873 1.1429
H -0.4732 2.0357 1.0227
H 1.8953 2.4804 1.3268
H -2.3257 -2.4515 -0.2719
SMILES: C#C[C@H](N)C(=O)OCN(C)C

25
C11H11NO2
H -4.2989 -2.5109 -0.5698
N 2.5525 0.9752 -2.3476
H -0.0405 0.1137 2.4558
H 3.4965 1.0326 -2.7028
C -3.4873 -1.9220 -0.1666
H -3.8408 -0.2529 -1.4692
C -2.7006 -2.4325 0.8602
C 1.2190 0.9079 -0.3372
H -1.0456 -2.0671 2.1777
H -2.9004 -3.4171 1.2587
C -1.3943 -0.3991 0.8751
C 3.6114 1.2402 -0.1352
C -3.2300 -0.6518 -0.6719
H 5.2257 2.2930 1.0584
O 0.9759 0.1326 0.7198
C -1.6581 -1.6723 1.3773
C 2.5761 0.5805 -0.9495
C -0.2573 0.4032 1.4318
H 2.7175 -0.4978 -0.8757
H -0.4588 1.4700 1.3797
H 2.1374 1.8965 -2.4164
O 0.4953 1.7761 -0.7481
H -1.9772 1.0924 -0.5483
C -2.1882 0.1085 -0.1532
C 4.4706 1.8012 0.4971
SMILES: C#C[C@H](N)C(=O)OCc1ccccc1

20
C6H10N2O2
H -2.3084 0.2738 -2.4159
C 1.6450 -0.4606 3.0712
H 2.3248 0.2739 1.2173
N -1.3047 -1.4063 -0.6950
H -1.4291 1.7286 -1.9225
N -0.2732 0.1766 -2.8456
H -2.0619 0.3961 0.0123
H 0.5444 0.7480 -2.6794
O 0.2869 -0.0850 1.2026
C 0.0351 0.5666 0.0521
H -1.0464 -1.8300 0.1851
C 1.4689 0.3631 1.8839
H 1.3576 1.4135 2.1478
C -1.2340 0.0430 -0.6090
O 0.7362 1.4568 -0.3627
C 1.8174 -1.1308 4.0558
H -0.6396 -1.7077 -1.3979
H -0.5131 0.2665 -3.8217
C -1.3719 0.6407 -2.0003
H 1.9659 -1.7269 4.9217
SMILES: C#CCOC(=O)[C@H](N)CN

28
C12H13NO2
H -3.1859 -1.8789 -0.9643
H 2.8863 0.2557 1.6355
C -2.5935 -1.0080 -1.2406
C -0.7737 -1.5840 0.1012
H 0.6967 3.9030 2.1427
H 1.2197 -0.6219 -1.5407
C 1.3098 0.5852 0.2205
H -2.8213 -0.2104 -0.5350
O -1.1970 -1.3322 -1.1533
H -0.2962 1.2258 -1.0499
C 1.5153 -0.7214 -0.4979
C 0.7211 -1.8770 0.1331
N 1.2076 -2.1648 1.4659
O -1.5032 -1.5802 1.0575
H 0.6785 -2.9308 1.8626
C 1.8753 2.1123 2.0139
C -3.1296 -0.2376 -3.7288
H 2.4940 2.3611 2.8647
H 1.0200 -1.3690 2.0651
H -0.6930 3.3305 0.1761
C 0.8668 2.9792 1.6084
H 2.5660 -1.0066 -0.4640
H -3.3508 0.0738 -4.7192
C 0.0848 2.6557 0.5051
C -2.8753 -0.5932 -2.6074
C 0.3060 1.4679 -0.1831
C 2.0952 0.9253 1.3233
H 0.8762 -2.7596 -0.4914
SMILES: C#CCOC(=O)[C@H](N)Cc1ccccc1

15
C5H6FNO2
H -1.8923 -0.4589 1.0505
O -0.0139 0.5101 -0.1977
C -1.2578 -1.2745 0.7170
H 2.0096 0.9212 -0.0555
H 1.4520 0.4380 -1.6564
H 0.6884 4.5962 -1.6819
N -1.0163 -2.1955 1.7405
O 1.0556 -1.4506 0.0784
C 0.0717 -0.7678 0.1774
F -1.9081 -1.8297 -0.4048
C 0.9801 2.4217 -1.1210
H -1.8607 -2.6234 2.0853
H -0.3373 -2.8901 1.4636
C 1.2003 1.0260 -0.7757
C 0.8287 3.5773 -1.4196
SMILES: C#CCOC(=O)[C@H](N)F